Bond dissociation enthalpies (computed, isolated molecules, 298.15 K, some bonds left out, ±0.02 eV)

CC(C)c1cccc(NCC(N)=O)c1:

bond: radicals formed | bond dissociation enthalpy (eV)
C-C: [CH3] (methyl radical) + C[CH]c1cccc(NCC(N)=O)c1 | 3.318
C-C: C[CH]C (isopropyl radical) + NC(=O)CNc1c[c]ccc1 | 4.389
C-N: CC(C)c1c[c]ccc1 + [NH]CC(N)=O | 4.356
C-N: CC(C)c1cccc([NH])c1 + [CH2]C(N)=O | 3.115
C-C: [CH2]Nc1cccc(C(C)C)c1 + N[C]=O | 3.497
C-N: CC(C)c1cccc(NC[C]=O)c1 + [NH2] (amino radical) | 4.388
C-H: [CH2]C(C)c1cccc(NCC(N)=O)c1 + [H] (hydrogen atom) | 4.414
C-H: C[C](C)c1cccc(NCC(N)=O)c1 + [H] (hydrogen atom) | 3.768
C-H: CC(C)c1[c]ccc(NCC(N)=O)c1 + [H] (hydrogen atom) | 4.918
C-H: CC(C)c1c[c]cc(NCC(N)=O)c1 + [H] (hydrogen atom) | 4.874
C-H: CC(C)c1cc[c]c(NCC(N)=O)c1 + [H] (hydrogen atom) | 4.915
N-H: CC(C)c1cccc([N]CC(N)=O)c1 + [H] (hydrogen atom) | 3.798
C-H: CC(C)c1cccc(N[CH]C(N)=O)c1 + [H] (hydrogen atom) | 3.743
N-H: CC(C)c1cccc(NCC([NH])=O)c1 + [H] (hydrogen atom) | 4.966
C-H: CC(C)c1[c]c(NCC(N)=O)ccc1 + [H] (hydrogen atom) | 4.873

CC(C)c1cccc(NCC=O)c1:

C-C: [CH3] (methyl radical) + C[CH]c1cccc(NCC=O)c1 | 3.343
C-C: C[CH]C (isopropyl radical) + O=CCNc1c[c]ccc1 | 4.359
C-N: CC(C)c1c[c]ccc1 + [NH]CC=O | 4.384
C-N: CC(C)c1cccc([NH])c1 + [CH2]C=O | 2.882
C-C: [CH2]Nc1cccc(C(C)C)c1 + [CH]=O (formyl radical) | 3.260
C-H: [CH2]C(C)c1cccc(NCC=O)c1 + [H] (hydrogen atom) | 4.397
C-H: C[C](C)c1cccc(NCC=O)c1 + [H] (hydrogen atom) | 3.766
C-H: CC(C)c1[c]ccc(NCC=O)c1 + [H] (hydrogen atom) | 4.903
C-H: CC(C)c1c[c]cc(NCC=O)c1 + [H] (hydrogen atom) | 4.864
C-H: CC(C)c1cc[c]c(NCC=O)c1 + [H] (hydrogen atom) | 4.896
N-H: CC(C)c1cccc([N]CC=O)c1 + [H] (hydrogen atom) | 3.921
C-H: CC(C)c1cccc(N[CH]C=O)c1 + [H] (hydrogen atom) | 3.198
C-H: CC(C)c1cccc(NC[C]=O)c1 + [H] (hydrogen atom) | 3.910
C-H: CC(C)c1[c]c(NCC=O)ccc1 + [H] (hydrogen atom) | 4.881

CC(C)c1cccc(NCCl)c1:

C-C: [CH3] (methyl radical) + C[CH]c1cccc(NCCl)c1 | 3.319
C-C: C[CH]C (isopropyl radical) + ClCNc1c[c]ccc1 | 4.385
C-N: CC(C)c1c[c]ccc1 + [NH]CCl | 4.462
C-N: CC(C)c1cccc([NH])c1 + [CH2]Cl | 3.247
C-Cl: [CH2]Nc1cccc(C(C)C)c1 + [Cl] (chlorine atom) | 3.423
C-H: [CH2]C(C)c1cccc(NCCl)c1 + [H] (hydrogen atom) | 4.405
C-H: C[C](C)c1cccc(NCCl)c1 + [H] (hydrogen atom) | 3.771
C-H: CC(C)c1[c]ccc(NCCl)c1 + [H] (hydrogen atom) | 4.909
C-H: CC(C)c1c[c]cc(NCCl)c1 + [H] (hydrogen atom) | 4.880
C-H: CC(C)c1cc[c]c(NCCl)c1 + [H] (hydrogen atom) | 4.914
N-H: CC(C)c1cccc([N]CCl)c1 + [H] (hydrogen atom) | 3.989
C-H: CC(C)c1cccc(N[CH]Cl)c1 + [H] (hydrogen atom) | 4.121
C-H: CC(C)c1[c]c(NCCl)ccc1 + [H] (hydrogen atom) | 4.859

CC(C)c1cccc(NCN(C)C)c1:

C-C: [CH3] (methyl radical) + C[CH]c1cccc(NCN(C)C)c1 | 3.374
C-C: C[CH]C (isopropyl radical) + CN(C)CNc1c[c]ccc1 | 4.363
C-N: CC(C)c1c[c]ccc1 + CN(C)C[NH] | 4.383
C-N: CC(C)c1cccc([NH])c1 + [CH2]N(C)C | 2.933
C-N: [CH2]Nc1cccc(C(C)C)c1 + C[N]C | 3.194
C-N: C[N]CNc1cccc(C(C)C)c1 + [CH3] (methyl radical) | 3.470
C-H: [CH2]C(C)c1cccc(NCN(C)C)c1 + [H] (hydrogen atom) | 4.410
C-H: CC(C)c1[c]ccc(NCN(C)C)c1 + [H] (hydrogen atom) | 4.911
C-H: CC(C)c1c[c]cc(NCN(C)C)c1 + [H] (hydrogen atom) | 4.864
C-H: CC(C)c1cc[c]c(NCN(C)C)c1 + [H] (hydrogen atom) | 4.905
N-H: CC(C)c1cccc([N]CN(C)C)c1 + [H] (hydrogen atom) | 3.852
C-H: CC(C)c1cccc(N[CH]N(C)C)c1 + [H] (hydrogen atom) | 3.945
C-H: [CH2]N(C)CNc1cccc(C(C)C)c1 + [H] (hydrogen atom) | 4.031
C-H: CC(C)c1[c]c(NCN(C)C)ccc1 + [H] (hydrogen atom) | 4.871

CC(C)c1cccc(NCO)c1:

C-C: [CH3] (methyl radical) + C[CH]c1cccc(NCO)c1 | 3.315
C-C: C[CH]C (isopropyl radical) + OCNc1c[c]ccc1 | 4.368
C-N: CC(C)c1c[c]ccc1 + [NH]CO | 4.381
C-N: CC(C)c1cccc([NH])c1 + [CH2]O | 3.237
C-O: [CH2]Nc1cccc(C(C)C)c1 + [OH] (hydroxyl radical) | 3.907
C-H: [CH2]C(C)c1cccc(NCO)c1 + [H] (hydrogen atom) | 4.400
C-H: C[C](C)c1cccc(NCO)c1 + [H] (hydrogen atom) | 3.770
C-H: CC(C)c1[c]ccc(NCO)c1 + [H] (hydrogen atom) | 4.907
C-H: CC(C)c1c[c]cc(NCO)c1 + [H] (hydrogen atom) | 4.871
C-H: CC(C)c1cc[c]c(NCO)c1 + [H] (hydrogen atom) | 4.864
N-H: CC(C)c1cccc([N]CO)c1 + [H] (hydrogen atom) | 3.881
C-H: CC(C)c1cccc(N[CH]O)c1 + [H] (hydrogen atom) | 4.082
O-H: CC(C)c1cccc(NC[O])c1 + [H] (hydrogen atom) | 4.622
C-H: CC(C)c1[c]c(NCO)ccc1 + [H] (hydrogen atom) | 4.817

CC(C)c1cccc(NCS(C)(=O)=O)c1:

C-C: [CH3] (methyl radical) + C[CH]c1cccc(NCS(C)(=O)=O)c1 | 3.334
C-C: C[CH]C (isopropyl radical) + CS(=O)(=O)CNc1c[c]ccc1 | 4.385
C-N: CC(C)c1c[c]ccc1 + CS(=O)(=O)C[NH] | 4.422
C-N: CC(C)c1cccc([NH])c1 + [CH2]S(C)(=O)=O | 3.323
C-S: [CH2]Nc1cccc(C(C)C)c1 + C[S](=O)=O | 2.771
C-S: CC(C)c1cccc(NC[S](=O)=O)c1 + [CH3] (methyl radical) | 2.949
C-H: [CH2]C(C)c1cccc(NCS(C)(=O)=O)c1 + [H] (hydrogen atom) | 4.400
C-H: C[C](C)c1cccc(NCS(C)(=O)=O)c1 + [H] (hydrogen atom) | 3.769
C-H: CC(C)c1[c]ccc(NCS(C)(=O)=O)c1 + [H] (hydrogen atom) | 4.907
C-H: CC(C)c1c[c]cc(NCS(C)(=O)=O)c1 + [H] (hydrogen atom) | 4.879
C-H: CC(C)c1cc[c]c(NCS(C)(=O)=O)c1 + [H] (hydrogen atom) | 4.874
N-H: CC(C)c1cccc([N]CS(C)(=O)=O)c1 + [H] (hydrogen atom) | 3.838
C-H: CC(C)c1cccc(N[CH]S(C)(=O)=O)c1 + [H] (hydrogen atom) | 3.805
C-H: [CH2]S(=O)(=O)CNc1cccc(C(C)C)c1 + [H] (hydrogen atom) | 4.514
C-H: CC(C)c1[c]c(NCS(C)(=O)=O)ccc1 + [H] (hydrogen atom) | 4.821